# Bond lengths and angles of N=C(CC(F)(F)F)OCCl (calculated, isolated molecules, atoms numbered as in the SMILES, hydrogens last)

| bond | length (Å) |
| --- | --- |
| N1=C2 | 1.265 |
| C2-C3 | 1.508 |
| C3-C4 | 1.508 |
| C4-F5 | 1.333 |
| C4-F6 | 1.335 |
| C4-F7 | 1.339 |
| C2-O8 | 1.348 |
| O8-C9 | 1.417 |
| C9-Cl10 | 1.759 |

| angle | value (degrees) |
| --- | --- |
| N1-C2-C3 | 128.4 |
| N1-C2-O8 | 121.2 |
| C3-C2-O8 | 110.4 |
| C2-C3-C4 | 112.0 |
| C3-C4-F5 | 111.9 |
| C3-C4-F6 | 110.6 |
| C3-C4-F7 | 111.8 |
| F5-C4-F6 | 107.7 |
| F5-C4-F7 | 107.4 |
| F6-C4-F7 | 107.3 |
| C2-O8-C9 | 114.0 |
| O8-C9-Cl10 | 106.9 |